## Computed heats of reaction (isolated molecules, 298.15 K, ±2 kJ/mol)

reaction	type	ΔH (kJ/mol)	Gibbs energy of reaction (kJ/mol)	log10 K
C=Cc1ccc(C)s1 + hydrogen chloride, Cl = Cc1ccc(C(C)Cl)s1	addition of hydrogen chloride to the C=C bond	-53.3	-8.8	1.5
C=Cc1ccc(C)s1 + chlorine, ClCl = C=Cc1sc(C)cc1Cl + hydrogen chloride, Cl	chlorination of the aromatic ring	-119.2	-117.5	20.6
C=Cc1ccc(C)s1 + water, O = Cc1ccc(CCO)s1	addition of water to the C=C bond	-27.6	19.0	-3.3
C=Cc1ccc(C)s1 + hydrogen bromide, Br = Cc1ccc(C(C)Br)s1	addition of hydrogen bromide to the C=C bond	-63.3	-18.6	3.3